Electron affinities of radicals (computed, gas phase, 298.15 K, ±0.5 kcal/mol)

radical,anion,electron affinity (kcal/mol)
CC#CC[C](C(=O)O)N(C)C,CC#CC[C-](C(=O)O)N(C)C,32.5
O=Cc1ccc2c([S])c[nH]c2c1,O=Cc1ccc2c([S-])c[nH]c2c1,52.7
[CH2]C(=O)c1cnc(CN)nc1,[CH2-]C(=O)c1cnc(CN)nc1,58.0
[CH2]S(=O)(=O)c1ccc(CO)s1,[CH2-]S(=O)(=O)c1ccc(CO)s1,58.9
[CH2]S(=O)(=O)CC(C)O[N+](=O)[O-],[CH2-]S(=O)(=O)CC(C)O[N+](=O)[O-],61.9
CS(=O)(=O)c1ccc(C[O])s1,CS(=O)(=O)c1ccc(C[O-])s1,65.5
O=Cc1ccc2c(c1)[N]C=C2S,O=Cc1ccc2c(S)c[n-]c2c1,69.5
CC(C)C1=Cc2cccc(C#N)c2[N]1,CC(C)c1cc2cccc(C#N)c2[n-]1,70.2
O=S(=O)([N]CO)c1cccc(C2CC2)c1,O=S(=O)([N-]CO)c1cccc(C2CC2)c1,80.9
[O]P(=O)(O)Oc1cccc([SiH3])c1,O=P([O-])(O)Oc1cccc([SiH3])c1,109.0